One bond to hydrogen stretched or pressed: calculated positions (Å) and forces (meV/Å, ±9); atoms in the order of the SMILES, hydrogens last

molecule,bond,relaxed length (Å),length (Å),"force on H, away from its neighbour (meV/Å)",energy above the relaxed shape (meV)
C=C[C@@H](O/C=C\[SiH3])OC(C)=O,C10–H22,1.084,0.954,6551,374
C=C(O)CNC(C)=O,C1–H10,1.077,1.293,-4272,560
CC(C)(C)[C@@H]1COC(=O)[C@@H]1c1ccccc1,C1–H19,1.091,1.309,-3886,519
CC[C@@H](CCF)N=O,C2–H12,1.091,1.419,-4376,977
O=[N+]([O-])c1ccc(CC[C@@H](Cl)CO)cc1,O13–H25,0.961,1.153,-5132,615
COC(=O)CC(=O)OCc1ccc(C#N)cc1,C9–H24,1.088,1.001,3707,147

C=C[C@@H](O/C=C\[SiH3])OC(C)=O:

Positions:
C1 -1.514 0.942 -2.360
C2 -1.568 -0.224 -1.725
C3 -0.562 -0.673 -0.716
O4 0.305 0.369 -0.393
C5 1.626 0.060 -0.203
C6 2.506 1.039 0.010
Si7 2.018 2.826 0.033
O8 -1.308 -1.060 0.443
C9 -0.716 -1.959 1.266
C10 -1.560 -2.203 2.476
O11 0.349 -2.471 1.037
H12 -2.267 1.205 -3.089
H13 -0.725 1.651 -2.160
H14 -2.359 -0.935 -1.921
H15 0.003 -1.540 -1.060
H16 1.858 -0.996 -0.224
H17 3.531 0.729 0.164
H18 1.126 3.134 1.169
H19 3.236 3.651 0.154
H20 1.320 3.197 -1.214
H21 -1.529 -1.316 3.106
H22 -1.218 -2.952 2.957
H23 -2.595 -2.368 2.186

Forces:
C1 -10 5 -11
C2 -21 -1 -25
C3 -11 -12 19
O4 16 -8 -6
C5 3 68 6
C6 -14 -24 -2
Si7 -9 -16 5
O8 41 -4 -19
C9 -78 122 -62
C10 -2247 4905 -3165
O11 -19 -16 32
H12 16 -5 12
H13 4 4 -1
H14 -1 3 6
H15 4 2 -3
H16 5 -30 2
H17 -2 0 -4
H18 2 0 -1
H19 9 9 1
H20 -5 4 -1
H21 -38 65 -58
H22 2345 -5145 3308
H23 6 73 -32

C=C(O)CNC(C)=O:

Positions:
C1 1.289 -2.609 0.519
C2 0.362 -1.650 0.584
O3 -0.940 -1.905 0.310
C4 0.683 -0.238 0.980
N5 0.412 0.738 -0.068
C6 -0.840 1.173 -0.327
C7 -0.969 2.270 -1.348
O8 -1.815 0.715 0.262
H9 1.021 -3.619 0.253
H10 2.523 -2.334 0.789
H11 -1.448 -1.081 0.398
H12 0.082 0.041 1.848
H13 1.733 -0.164 1.248
H14 1.168 1.060 -0.641
H15 -1.844 2.078 -1.960
H16 -0.089 2.362 -1.980
H17 -1.123 3.212 -0.823

Forces:
C1 3658 846 806
C2 235 154 68
O3 38 -91 -7
C4 14 23 35
N5 -54 7 -11
C6 15 5 14
C7 -15 18 29
O8 9 0 -13
H9 177 -46 19
H10 -4079 -903 -893
H11 1 32 4
H12 -8 -4 -4
H13 -25 -14 -11
H14 26 1 -12
H15 -6 -6 -5
H16 17 4 -6
H17 -1 -28 -12

CC(C)(C)[C@@H]1COC(=O)[C@@H]1c1ccccc1:

Positions:
C1 1.557 -0.197 -0.951
C2 0.312 -0.980 -1.375
C3 0.340 -2.361 -0.719
C4 0.358 -1.163 -2.895
C5 -1.029 -0.303 -1.036
C6 -1.266 1.073 -1.655
O7 -2.390 1.620 -0.948
C8 -2.577 0.969 0.229
O9 -3.479 1.231 0.966
C10 -1.474 -0.066 0.425
C11 -0.451 0.470 1.398
C12 0.080 -0.375 2.372
C13 1.062 0.075 3.249
C14 1.517 1.385 3.170
C15 0.966 2.248 2.229
C16 -0.014 1.795 1.354
H17 1.568 0.810 -1.371
H18 1.651 -0.117 0.128
H19 2.616 -0.819 -1.403
H20 0.341 -2.282 0.367
H21 -0.523 -2.954 -1.022
H22 1.241 -2.900 -1.015
H23 1.252 -1.717 -3.178
H24 -0.511 -1.717 -3.253
H25 0.387 -0.204 -3.414
H26 -1.802 -0.956 -1.455
H27 -0.414 1.742 -1.529
H28 -1.535 1.032 -2.706
H29 -1.923 -0.961 0.852
H30 -0.278 -1.393 2.443
H31 1.464 -0.596 3.995
H32 2.280 1.737 3.851
H33 1.294 3.277 2.179
H34 -0.447 2.487 0.642

Forces:
C1 2589 -1601 -1180
C2 219 -157 -96
C3 7 8 -22
C4 -33 -7 4
C5 -22 81 39
C6 29 -6 1
O7 -7 -2 -2
C8 -9 12 2
O9 5 -1 -2
C10 -16 -35 -9
C11 28 -31 23
C12 31 32 8
C13 -44 -17 -33
C14 11 6 23
C15 -2 7 -4
C16 -8 35 -30
H17 162 -84 -78
H18 175 -102 -27
H19 -3125 1871 1355
H20 4 -2 19
H21 -21 -6 1
H22 -5 17 -2
H23 15 -5 13
H24 -24 2 -1
H25 11 10 -6
H26 25 -10 -7
H27 -5 4 2
H28 -3 1 -5
H29 8 14 -5
H30 -1 -13 5
H31 6 -5 1
H32 -7 3 -10
H33 -1 -7 -1
H34 10 -12 19

CC[C@@H](CCF)N=O:

Positions:
C1 -1.849 0.757 1.569
C2 -0.619 1.067 0.728
C3 -0.069 -0.158 0.005
C4 1.119 0.186 -0.884
C5 1.563 -0.966 -1.751
F6 0.549 -1.290 -2.645
N7 0.440 -1.081 1.052
O8 -0.131 -2.145 1.093
H9 -2.227 1.659 2.047
H10 -1.624 0.034 2.351
H11 -2.645 0.343 0.951
H12 -0.931 2.041 -0.256
H13 0.175 1.487 1.351
H14 -0.852 -0.670 -0.559
H15 1.956 0.499 -0.256
H16 0.852 1.028 -1.523
H17 1.778 -1.859 -1.165
H18 2.443 -0.703 -2.337

Forces:
C1 -74 267 -268
C2 -852 2302 -2395
C3 -164 269 -304
C4 13 -27 -9
C5 19 -11 4
F6 -2 -2 7
N7 36 13 108
O8 -2 19 -26
H9 9 -26 -2
H10 88 -26 9
H11 1 -5 13
H12 1004 -2990 3033
H13 -76 220 -201
H14 14 6 15
H15 4 1 -5
H16 -20 -2 24
H17 -1 -11 -8
H18 3 5 5

O=[N+]([O-])c1ccc(CC[C@@H](Cl)CO)cc1:

Positions:
O1 3.910 -2.071 -2.575
N2 3.393 -0.969 -2.686
O3 3.905 -0.011 -3.245
C4 2.059 -0.781 -2.103
C5 1.440 -1.860 -1.487
C6 0.181 -1.671 -0.938
C7 -0.455 -0.428 -0.998
C8 -1.797 -0.231 -0.349
C9 -1.693 -0.114 1.174
C10 -0.809 1.020 1.654
Cl11 -1.468 2.603 1.089
C12 -0.680 1.079 3.165
O13 -1.922 1.209 3.820
C14 0.198 0.631 -1.629
C15 1.460 0.464 -2.186
H16 1.942 -2.814 -1.450
H17 -0.319 -2.503 -0.457
H18 -2.270 0.665 -0.749
H19 -2.446 -1.076 -0.587
H20 -1.266 -1.038 1.578
H21 -2.685 -0.001 1.610
H22 0.184 0.954 1.212
H23 0.001 1.887 3.438
H24 -0.251 0.137 3.507
H25 -2.380 2.216 3.494
H26 -0.284 1.598 -1.678
H27 1.977 1.273 -2.677

Forces:
O1 -1 -15 1
N2 -11 17 -2
O3 9 6 -3
C4 -5 -49 19
C5 32 -3 -16
C6 -34 13 16
C7 7 -31 1
C8 -1 -4 1
C9 19 -19 -10
C10 34 -42 -15
Cl11 -5 26 -2
C12 -137 262 -52
O13 -2081 4244 -1228
C14 -8 22 8
C15 -2 21 -15
H16 -5 6 0
H17 13 13 -11
H18 -9 3 -2
H19 9 10 6
H20 -8 17 0
H21 -8 4 10
H22 2 10 -12
H23 37 -1 -7
H24 -43 -39 24
H25 2190 -4464 1291
H26 6 -10 -1
H27 -1 5 0

COC(=O)CC(=O)OCc1ccc(C#N)cc1:

Positions:
C1 3.211 0.434 3.589
O2 1.794 0.634 3.707
C3 1.105 0.388 2.589
O4 1.605 0.028 1.555
C5 -0.369 0.609 2.828
C6 -1.189 0.429 1.578
O7 -1.961 -0.470 1.387
O8 -0.971 1.435 0.713
C9 -1.733 1.366 -0.499
C10 -1.199 0.358 -1.481
C11 -2.048 -0.113 -2.482
C12 -1.587 -1.009 -3.434
C13 -0.261 -1.447 -3.380
C14 0.220 -2.382 -4.356
N15 0.606 -3.135 -5.147
C16 0.589 -0.984 -2.377
C17 0.120 -0.081 -1.432
H18 3.422 -0.596 3.317
H19 3.620 1.097 2.832
H20 3.617 0.666 4.566
H21 -0.711 -0.102 3.575
H22 -0.504 1.614 3.223
H23 -2.769 1.140 -0.259
H24 -1.673 2.290 -0.879
H25 -3.079 0.212 -2.511
H26 -2.243 -1.380 -4.206
H27 1.609 -1.336 -2.338
H28 0.776 0.258 -0.644

Forces:
C1 -16 9 8
O2 13 10 7
C3 12 5 2
O4 -14 -5 -5
C5 10 -19 -16
C6 16 10 18
O7 -1 -4 -3
O8 -9 -45 46
C9 -212 -3230 1324
C10 0 -75 9
C11 33 -24 -15
C12 28 13 29
C13 -41 6 -17
C14 11 -19 -26
N15 -6 17 18
C16 -13 21 32
C17 5 -3 -28
H18 4 -14 -3
H19 2 -1 1
H20 -3 0 -5
H21 -2 -7 9
H22 -3 20 5
H23 -30 -74 27
H24 235 3420 -1410
H25 -18 4 -1
H26 -12 -7 -17
H27 13 -3 3
H28 -2 -3 8